Conformers (calculated, isolated molecules, atoms numbered as in the SMILES, hydrogens last, ±0.004 eV)

O=C(Oc1cncc(C(F)F)n1)c1nnon1:

conformer: shape | energy above the lowest (eV)
1: O1-C2-O3-C4 7°; C2-O3-C4-C5 -115°; C7-C8-C9-F10 39°; O1-C2-C13-N14 0° | 0.000
2: O1-C2-O3-C4 -7°; C2-O3-C4-C5 112°; C7-C8-C9-F10 60°; O1-C2-C13-N14 -2° | 0.004
3: O1-C2-O3-C4 7°; C2-O3-C4-C5 -116°; C7-C8-C9-F10 23°; O1-C2-C13-N14 178° | 0.015
4: O1-C2-O3-C4 0°; C2-O3-C4-C5 -61°; C7-C8-C9-F10 86°; O1-C2-C13-N14 177° | 0.033
5: O1-C2-O3-C4 -2°; C2-O3-C4-C5 76°; C7-C8-C9-F10 -64°; O1-C2-C13-N14 -180° | 0.034

O=C(Oc1cncc(F)c1)[C@H]1[C@H]2CCOC[C@H]21:

1: O1-C2-O3-C4 -7°; C2-O3-C4-C5 -70°; O1-C2-C11-C12 49° | 0.000
2: O1-C2-O3-C4 11°; C2-O3-C4-C5 -126°; O1-C2-C11-C12 -136° | 0.001
3: O1-C2-O3-C4 9°; C2-O3-C4-C5 64°; O1-C2-C11-C12 -136° | 0.033
4: O1-C2-O3-C4 -1°; C2-O3-C4-C5 -125°; O1-C2-C11-C12 -23° | 0.057
5: O1-C2-O3-C4 3°; C2-O3-C4-C5 127°; O1-C2-C11-C12 -126° | 0.140